# Reaction enthalpies from bond strengths (calculated, gas phase, 298.15 K, bond dissociation enthalpies in kcal/mol, from a machine-learned potential, ±0.5 kcal/mol)

C=COC(=O)CCC#N + C (methane) -> CC(=O)CCC#N + C=CO (vinyl alcohol): ΔH 10.1 kcal/mol
  broken: C-O in C=COC(=O)CCC#N 76.9, C-H in C (methane) 104.7
  formed: C-C in CC(=O)CCC#N 86.0, O-H in C=CO (vinyl alcohol) 85.5